## Computed bonds broken and formed (gas phase, 298.15 K, bond dissociation enthalpies in kJ/mol, ±2 kJ/mol)

CCCN=CCN + OO → NCC=NO + CCCO; broken N-C in CCCN=CCN 316.7, O-O in OO 209.5; formed N-O in NCC=NO 256.4, C-O in CCCO 393.4; ΔH 526.2 - 649.8 = -123.6 kJ/mol

CCCN=CCS + BrBr → Br + SCC=NCCCBr; broken H-C in CCCN=CCS 426.4, Br-Br in BrBr 192.5; formed H-Br in Br 364.7, C-Br in SCC=NCCCBr 299.8; ΔH 618.9 - 664.5 = -45.6 kJ/mol

CCCN=CCSC + N → CSCC=NCN + CC; broken C-C in CCCN=CCSC 325.0, N-H in N 448.6; formed C-N in CSCC=NCN 320.5, C-H in CC 422.8; ΔH 773.6 - 743.3 = 30.3 kJ/mol